Vibrations of CC#CN1C[C@H]1[C@H]1CO1, C7H9NO (computed, gas phase, harmonic)

Frequencies (harmonic, cm-1): 12, 53, 91, 111, 196, 236, 282, 302, 371, 453, 512, 549, 704, 815, 856, 871, 908, 954, 970, 1057, 1058, 1078, 1100, 1125, 1140, 1158, 1171, 1211, 1228, 1281, 1294, 1360, 1424, 1487, 1494, 1496, 1512, 1543, 2330, 3046, 3115, 3118, 3119, 3135, 3143, 3166, 3212, 3236
Zero-point energy: 91.6 kcal/mol
Entropy at 298.15 K (vibrations below 60 cm^-1 counted as 60): 407.8 J/(mol K)
Rotational constants (GHz): 4.317, 0.713, 0.647